**Calculated reaction enthalpies from bond strengths (isolated molecules, 298.15 K, bond dissociation enthalpies in kcal/mol, from a machine-learned potential, ±0.5 kcal/mol)**

O=COCCCCl + Cl (hydrogen chloride) → O=COCCl + CCCl (chloroethane); broken C-C in O=COCCCCl 89.6, Cl-H in Cl (hydrogen chloride) 103.0; formed C-Cl in O=COCCl 80.5, C-H in CCCl (chloroethane) 101.5; ΔH 192.6 - 182.0 = 10.6 kcal/mol

CCCSCC(=O)O + C (methane) → CCCSCC + O=CO (formic acid); broken C-C in CCCSCC(=O)O 83.8, C-H in C (methane) 104.7; formed C-C in CCCSCC 81.6, C-H in O=CO (formic acid) 98.4; ΔH 188.5 - 180.0 = 8.5 kcal/mol